# Tautomers, calculated (isolated molecules, 298.15 K, machine-learned potential, ±0.6 kcal/mol)

tautomer A: tautomer B | ΔH (A to B) (kcal/mol) | ΔG (A to B) (kcal/mol)
CN(CCc1ccccc1)C(O)=CCO: CN(CCc1ccccc1)C(=O)CCO | -28.1 | -27.6
CN(CCc1ccccc1)C(O)=CF: CN(CCc1ccccc1)C(=O)CF | -24.9 | -24.8
CN(CCc1ccccc1)C(O)=CN: CN(CCc1ccccc1)C(=O)CN | -24.4 | -24.6
CN(CCc1ccccc1)C(O)C=N: CN(CCc1ccccc1)C(=O)CN | -22.7 | -23.3
CN(CCc1ccccc1)C(O)=CO: CN(CCc1ccccc1)C(=O)CO | -25.7 | -26.1
CN(CCc1ccccc1)C(O)C=O: CN(CCc1ccccc1)C(=O)CO | -19.2 | -19.5
CN(CCc1ccccc1)C(O)C=S: CN(CCc1ccccc1)C(=O)CS | -31.6 | -31.8
CN(CCc1ccccc1)C(O)=CS: CN(CCc1ccccc1)C(=O)CS | -17.6 | -18.3
CN(CCc1ccccc1)C(=O)C=[N+]([O-])O: CN(CCc1ccccc1)C(=O)C[N+](=O)[O-] | -4.1 | -4.9
CN(CCc1ccccc1)C(O)=C[N+](=O)[O-]: CN(CCc1ccccc1)C(=O)C[N+](=O)[O-] | -5.2 | -6.1
CN(CCc1ccccc1)C(O)=C=[N+]([O-])O: CN(CCc1ccccc1)C(=O)C[N+](=O)[O-] | -50.6 | -50.2
CN(CCl)C(O)=CBr: CN(CCl)C(=O)CBr | -18.6 | -19.5
CN(CCl)C(O)=CC(=O)O: CN(CCl)C(=O)CC(=O)O | -5.0 | -5.7
CN(CCl)C(=O)C=C(O)O: CN(CCl)C(=O)CC(=O)O | -6.9 | -7.7
CN(CCl)C(O)=CC(F)(F)F: CN(CCl)C(=O)CC(F)(F)F | -17.4 | -18.3
CN(CCl)C(O)=CC1CC1: CN(CCl)C(=O)CC1CC1 | -18.8 | -19.7
CN(CCl)C(O)=CCO: CN(CCl)C(=O)CCO | -19.7 | -20.5
CN(CCl)C(O)=CCl: CN(CCl)C(=O)CCl | -17.7 | -18.5